Proton affinities (computed, gas phase, 298.15 K, ±0.5 kcal/mol)

**CC#CCC=O**

| ion formed | atom | proton affinity (kcal/mol) |
| --- | --- | --- |
| CC#CCC=[OH+] | O | 193.0 |

**CN(C)c1cccc(NCC(N)=O)c1**

| ion formed | atom | proton affinity (kcal/mol) |
| --- | --- | --- |
| C[NH+](C)c1cccc(NCC(N)=O)c1 | N | 229.8 |
| CN(C)c1cccc([NH2+]CC(N)=O)c1 | N | 226.4 |
| CN(C)c1cccc(NCC(N)=[OH+])c1 | O | 218.3 |